## Torsional profiles of C=C[C@@H]1C[C@@H]1CCl (calculated, isolated molecules, the rest relaxed at each angle, atoms numbered as in the SMILES, hydrogens last, ±0.1 kcal/mol)

C1-C2-C3-C4 angle (degrees): relative energy (kcal/mol)
-120: 1.1
-60: 1.9
0: 0.5
60: 4.4
120: 1.9
180: 0.8